Heats of reaction, calculated (gas phase, 298.15 K, from a machine-learned potential, ±0.02 eV)

reaction: type, ΔH (eV)
C=Cc1cnno1 + [H][H] (hydrogen) ⇌ CCc1cnno1: hydrogenation of the C=C bond, -1.266
C=Cc1cnno1 + O (water) ⇌ OCCc1cnno1: addition of water to the C=C bond, -0.316
C=Cc1cnno1 + Br (hydrogen bromide) ⇌ CC(Br)c1cnno1: addition of hydrogen bromide to the C=C bond, -0.604
C=Cc1cnno1 + C (methane) ⇌ C=C (ethylene) + Cc1cnno1: exchange of groups with methane, 0.245